Conformers (calculated, isolated molecules, atoms numbered as in the SMILES, hydrogens last, ±0.004 eV)

C=CC/C(=N/C)c1ccc(C#N)cc1

| conformer | shape | relative energy (eV) |
| --- | --- | --- |
| 1 | C1-C2-C3-C4 -113°; C2-C3-C4-N5 -111°; C3-C4-C7-C8 -116° | 0.000 |
| 2 | C1-C2-C3-C4 110°; C2-C3-C4-N5 105°; C3-C4-C7-C8 -71° | 0.001 |
| 3 | C1-C2-C3-C4 122°; C2-C3-C4-N5 93°; C3-C4-C7-C8 -115° | 0.014 |
| 4 | C1-C2-C3-C4 115°; C2-C3-C4-N5 -117°; C3-C4-C7-C8 -112° | 0.015 |

C=CC/C(C)=N\C

| conformer | shape | relative energy (eV) |
| --- | --- | --- |
| 1 | C1-C2-C3-C4 8°; C2-C3-C4-C5 90° | 0.000 |
| 2 | C1-C2-C3-C4 -115°; C2-C3-C4-C5 85° | 0.021 |
| 3 | C1-C2-C3-C4 122°; C2-C3-C4-C5 88° | 0.030 |

C=CC/C(C=O)=N\C

| conformer | shape | relative energy (eV) |
| --- | --- | --- |
| 1 | C1-C2-C3-C4 4°; C2-C3-C4-C5 101°; C3-C4-C5-O6 3° | 0.000 |
| 2 | C1-C2-C3-C4 120°; C2-C3-C4-C5 88°; C3-C4-C5-O6 -1° | 0.009 |
| 3 | C1-C2-C3-C4 -116°; C2-C3-C4-C5 -89°; C3-C4-C5-O6 0° | 0.010 |
| 4 | C1-C2-C3-C4 -121°; C2-C3-C4-C5 -85°; C3-C4-C5-O6 0° | 0.011 |
| 5 | C1-C2-C3-C4 108°; C2-C3-C4-C5 -88°; C3-C4-C5-O6 -5° | 0.034 |

C=CC/C(CC(=O)O)=N\C

| conformer | shape | relative energy (eV) |
| --- | --- | --- |
| 1 | C1-C2-C3-C4 8°; C2-C3-C4-C5 90°; C3-C4-C5-C6 -169°; C4-C5-C6-O7 170°; C5-C6-O8-H18 4°; hydrogen bond O8-H···N9 1.70 Å | 0.000 |
| 2 | C1-C2-C3-C4 7°; C2-C3-C4-C5 94°; C3-C4-C5-C6 -170°; C4-C5-C6-O7 171°; C5-C6-O8-H18 4°; hydrogen bond O8-H···N9 1.70 Å | 0.001 |
| 3 | C1-C2-C3-C4 114°; C2-C3-C4-C5 -85°; C3-C4-C5-C6 168°; C4-C5-C6-O7 -172°; C5-C6-O8-H18 -3°; hydrogen bond O8-H···N9 1.70 Å | 0.022 |
| 4 | C1-C2-C3-C4 -123°; C2-C3-C4-C5 -89°; C3-C4-C5-C6 165°; C4-C5-C6-O7 -166°; C5-C6-O8-H18 -6°; hydrogen bond O8-H···N9 1.70 Å | 0.029 |
| 5 | C1-C2-C3-C4 -113°; C2-C3-C4-C5 81°; C3-C4-C5-C6 72°; C4-C5-C6-O7 -4°; C5-C6-O8-H18 -179° | 0.106 |